Computed interaction energies (isolated molecules, molecules kept rigid in the shapes that they have in contact, zero with the same shapes far apart, ±0.1 kcal/mol):

**acetic acid, CC(=O)O and fluorine, FF, O···F**

| distance (Å) | interaction energy (kcal/mol) |
| --- | --- |
| 2.23 | -0.3 |
| 2.43 | -1.6 |
| 2.63 | -1.8 |
| 2.83 | -1.7 |
| 3.03 | -1.4 |
| 3.33 | -1.0 |
| 3.63 | -0.7 |
| 4.13 | -0.3 |
| 4.63 | -0.2 |
| 5.63 | 0.0 |
| 6.63 | 0.0 |
| 8.63 | 0.0 |

**NCC=O and c1cnc[nH]1, O···H**

| distance (Å) | interaction energy (kcal/mol) |
| --- | --- |
| 1.56 | -2.3 |
| 1.76 | -5.9 |
| 1.96 | -6.7 |
| 2.16 | -6.3 |
| 2.36 | -5.5 |
| 2.66 | -4.2 |
| 2.96 | -3.1 |
| 3.46 | -1.8 |
| 3.96 | -1.1 |
| 4.96 | -0.5 |
| 5.96 | -0.2 |
| 7.96 | -0.1 |

**C#C[C@@H](N)CF and pyridine, c1ccncc1, H···N**

| distance (Å) | interaction energy (kcal/mol) |
| --- | --- |
| 1.71 | -1.7 |
| 1.91 | -4.9 |
| 2.11 | -5.6 |
| 2.31 | -5.2 |
| 2.51 | -4.5 |
| 2.81 | -3.3 |
| 3.11 | -2.3 |
| 3.61 | -1.3 |
| 4.11 | -0.7 |
| 5.11 | -0.2 |
| 6.11 | -0.1 |
| 8.11 | 0.0 |